**Conformers of O=C(Cc1cccs1)O/N=C/c1cccs1 (calculated, isolated molecules, atoms numbered as in the SMILES, hydrogens last, ±0.1 kcal/mol)**

{"conformer": "1", "shape": "O1-C2-C3-C4 99°; C2-C3-C4-C5 -67°; O1-C2-O9-N10 176°; C2-O9-N10-C11 172°; N10-C11-C12-C13 -180°", "energy_above_the_lowest_kcal_per_mol": 0.00}
{"conformer": "2", "shape": "O1-C2-C3-C4 101°; C2-C3-C4-C5 108°; O1-C2-O9-N10 175°; C2-O9-N10-C11 173°; N10-C11-C12-C13 179°", "energy_above_the_lowest_kcal_per_mol": 0.14}
{"conformer": "3", "shape": "O1-C2-C3-C4 -99°; C2-C3-C4-C5 81°; O1-C2-O9-N10 3°; C2-O9-N10-C11 178°; N10-C11-C12-C13 180°", "energy_above_the_lowest_kcal_per_mol": 0.61}
{"conformer": "4", "shape": "O1-C2-C3-C4 -104°; C2-C3-C4-C5 74°; O1-C2-O9-N10 1°; C2-O9-N10-C11 169°; N10-C11-C12-C13 178°", "energy_above_the_lowest_kcal_per_mol": 0.71}
{"conformer": "5", "shape": "O1-C2-C3-C4 -1°; C2-C3-C4-C5 -99°; O1-C2-O9-N10 -180°; C2-O9-N10-C11 -179°; N10-C11-C12-C13 -180°", "energy_above_the_lowest_kcal_per_mol": 0.80}